# Calculated bond lengths and angles (gas phase, atoms numbered as in the SMILES, hydrogens last)

## COC(=O)[C@H]1CCCC[C@H](C(C)C)[C@H](Br)N1

bond: length (Å)
C1-O2: 1.434
O2-C3: 1.335
C3=O4: 1.206
C3-C5: 1.520
C5-C6: 1.539
C6-C7: 1.532
C7-C8: 1.527
C8-C9: 1.534
C9-C10: 1.527
C10-C11: 1.537
C11-C12: 1.527
C11-C13: 1.527
C10-C14: 1.544
C14-Br15: 2.071
C14-N16: 1.411
N16-C5: 1.463

angle: value (degrees)
C1-O2-C3: 114.6
O2-C3-O4: 123.6
O2-C3-C5: 111.4
O4-C3-C5: 125.0
C3-C5-C6: 111.0
C3-C5-N16: 106.5
C6-C5-N16: 115.5
C5-C6-C7: 113.7
C6-C7-C8: 114.1
C7-C8-C9: 112.2
C8-C9-C10: 115.4
C9-C10-C11: 115.0
C9-C10-C14: 113.6
C11-C10-C14: 114.2

## COC(=O)[C@H]1CCCC[C@H](C(C)C)[C@@H](Br)N1

bond: length (Å)
C1-O2: 1.433
O2-C3: 1.342
C3=O4: 1.203
C3-C5: 1.520
C5-C6: 1.530
C6-C7: 1.534
C7-C8: 1.543
C8-C9: 1.544
C9-C10: 1.551
C10-C11: 1.536
C11-C12: 1.526
C11-C13: 1.525
C10-C14: 1.516
C14-Br15: 2.021
C14-N16: 1.406
N16-C5: 1.445

angle: value (degrees)
C1-O2-C3: 114.5
O2-C3-O4: 123.4
O2-C3-C5: 111.9
O4-C3-C5: 124.7
C3-C5-C6: 110.4
C3-C5-N16: 110.0
C6-C5-N16: 109.7
C5-C6-C7: 113.9
C6-C7-C8: 118.2
C7-C8-C9: 118.7
C8-C9-C10: 119.0
C9-C10-C11: 114.4
C9-C10-C14: 106.4
C11-C10-C14: 114.6

## CN(C)c1cc(N(C)C)on1

bond: length (Å)
C1-N2: 1.450
N2-C3: 1.452
N2-C4: 1.378
C4:C5: 1.426
C5:C6: 1.364
C6-N7: 1.367
N7-C8: 1.447
N7-C9: 1.454
C6:O10: 1.337
O10:N11: 1.420
N11:C4: 1.316

angle: value (degrees)
C1-N2-C3: 114.0
C1-N2-C4: 115.9
C3-N2-C4: 115.1
N2-C4-C5: 126.8
N2-C4-N11: 120.6
C5-C4-N11: 112.5
C4-C5-C6: 103.0
C5-C6-N7: 132.2
C5-C6-O10: 110.9
N7-C6-O10: 116.8
C6-N7-C8: 114.9
C6-N7-C9: 117.1
C8-N7-C9: 115.1
C6-O10-N11: 108.7

## COc1cccc(N(CCO)C(=O)C2CCCCC2)n1

bond: length (Å)
C1-O2: 1.426
O2-C3: 1.343
C3:C4: 1.403
C4:C5: 1.377
C5:C6: 1.398
C6:C7: 1.382
C7-N8: 1.416
N8-C9: 1.464
C9-C10: 1.516
C10-O11: 1.412
N8-C12: 1.372
C12=O13: 1.226
C12-C14: 1.524
C14-C15: 1.537
C15-C16: 1.524
C16-C17: 1.524
C17-C18: 1.525
C18-C19: 1.527
C7:N20: 1.342
N20:C3: 1.319
C19-C14: 1.531

angle: value (degrees)
C1-O2-C3: 116.3
O2-C3-C4: 116.6
O2-C3-N20: 119.4
C4-C3-N20: 123.9
C3-C4-C5: 117.4
C4-C5-C6: 119.7
C5-C6-C7: 117.8
C6-C7-N8: 121.3
C6-C7-N20: 123.3
N8-C7-N20: 115.3
C7-N8-C9: 116.6
C7-N8-C12: 124.9
C9-N8-C12: 118.2
N8-C9-C10: 112.6

## O=C(O)/C(=N/O)C1(Cl)CCCC1

bond: length (Å)
O1=C2: 1.198
C2-O3: 1.337
C2-C4: 1.520
C4=N5: 1.282
N5-O6: 1.375
C4-C7: 1.510
C7-Cl8: 1.814
C7-C9: 1.531
C9-C10: 1.533
C10-C11: 1.544
C11-C12: 1.532
C12-C7: 1.533

angle: value (degrees)
O1-C2-O3: 121.8
O1-C2-C4: 123.2
O3-C2-C4: 115.0
C2-C4-N5: 111.2
C2-C4-C7: 119.6
N5-C4-C7: 129.2
C4-N5-O6: 116.5
C4-C7-Cl8: 105.0
C4-C7-C9: 117.5
C4-C7-C12: 114.5
Cl8-C7-C9: 108.5
Cl8-C7-C12: 108.9
C9-C7-C12: 102.2
C7-C9-C10: 104.5

## O=C(O)/C(=N\O)C1(Cl)CCCC1

bond: length (Å)
O1=C2: 1.202
C2-O3: 1.335
C2-C4: 1.505
C4=N5: 1.276
N5-O6: 1.393
C4-C7: 1.498
C7-Cl8: 1.817
C7-C9: 1.529
C9-C10: 1.536
C10-C11: 1.549
C11-C12: 1.534
C12-C7: 1.522

angle: value (degrees)
O1-C2-O3: 124.6
O1-C2-C4: 122.8
O3-C2-C4: 112.7
C2-C4-N5: 123.3
C2-C4-C7: 118.1
N5-C4-C7: 118.5
C4-N5-O6: 111.8
C4-C7-Cl8: 106.2
C4-C7-C9: 114.7
C4-C7-C12: 115.8
Cl8-C7-C9: 108.3
Cl8-C7-C12: 108.8
C9-C7-C12: 102.9
C7-C9-C10: 104.1